**Ladder of single atoms of C and O, C4O13, computed**

Start (Å):
O (0.15, 0.08, 0.08); O (-0.06, 1.38, 0.09); O (0.08, 2.83, 0.08); O (0.01, 4.35, 0.14); O (-0.09, 5.62, -0.03); O (0.01, 7.15, -0.04); O (0.04, 8.51, -0.03); O (3.06, -0.02, -0.01); C (2.89, 1.49, 0.03); O (2.90, 2.81, -0.11); C (2.90, 4.31, -0.01); C (3.06, 5.69, 0.01); O (2.94, 7.10, 0.03); O (2.95, 8.59, 0.01); O (1.45, 1.61, -0.04); O (1.64, 4.49, -0.02); C (1.51, 7.26, -0.02)

Relaxed: C3O6, CO2, 2 O2 and O
Energy released: 982 kcal/mol, ±2%

Heated to 2200 K, 1.5 ps at each temperature: 2 CO2 (carbon dioxide), 3 O2, 2 CO and O


**Pair of linked rings of single atoms of O and P, P12O12**

Start (Å):
P (3.24, 0.04, -0.06); P (2.67, 1.58, -0.03); P (1.48, 2.66, 0.02); P (-0.04, 3.11, -0.04); P (-1.71, 2.88, -0.05); P (-2.60, 1.56, -0.05); P (-3.11, -0.13, -0.08); P (-2.69, -1.58, -0.03); P (-1.62, -2.85, -0.00); P (-0.01, -3.07, 0.05); P (1.60, -2.66, 0.01); P (2.71, -1.55, 0.05); O (6.55, -0.04, -0.07); O (5.88, 0.05, 1.65); O (4.74, 0.07, 2.62); O (3.27, -0.02, 3.08); O (1.58, 0.07, 2.76); O (0.56, -0.01, 1.54); O (0.10, 0.05, -0.02); O (0.49, 0.02, -1.56); O (1.68, -0.00, -2.90); O (3.30, -0.01, -3.24); O (4.69, 0.09, -2.57); O (5.91, 0.01, -1.58)

Relaxed: P10, 2 O3, P2 and 3 O2 (oxygen)
Energy released: 1590 kcal/mol, ±2%

Relaxed positions (Å):
P 3.85 -1.03 0.30
P 2.71 0.73 0.71
P 1.00 0.20 -0.34
P -0.88 1.02 -0.34
P -4.17 2.96 1.56
P -4.57 1.12 1.31
P -1.97 -0.69 -1.27
P -2.10 -1.56 0.76
P -0.69 -3.03 0.37
P -0.57 -2.39 -1.72
P 1.35 -1.29 -1.82
P 2.96 -2.42 -0.95
O 6.64 1.59 0.61
O 4.90 1.89 2.96
O 4.15 1.43 3.87
O 3.86 0.19 3.81
O 0.81 -0.80 3.72
O -0.12 -0.09 3.40
O -1.19 0.42 -4.43
O -0.02 0.15 -4.53
O 4.05 -0.11 -3.35
O 5.30 0.08 -3.21
O 5.67 0.62 -2.12
O 7.73 1.29 0.20


**Snake of single atoms of N, N12**

Start (Å):
N (-0.04, -0.03, -0.01); N (0.90, 1.26, 0.02); N (2.10, 1.90, 0.02); N (3.08, 0.96, 0.02); N (3.90, -0.26, 0.08); N (4.80, -1.47, 0.02); N (6.09, -1.93, -0.05); N (6.95, -0.95, 0.04); N (7.85, 0.48, 0.02); N (8.72, 1.60, 0.02); N (10.05, 1.89, 0.11); N (11.03, 0.72, 0.00)

Relaxed: N6 and 3 N2 (nitrogen)
Energy released: 27.7 eV, ±2%

Relaxed positions (Å):
N 3.27 1.81 -1.64
N 3.24 0.96 -0.90
N 3.27 0.12 0.02
N 2.92 -1.16 -0.54
N 2.84 -1.98 0.39
N 2.75 -2.82 1.14
N 5.95 -1.73 0.55
N 6.88 -1.24 0.24
N 6.05 2.14 0.02
N 7.05 2.59 0.11
N 10.65 3.27 0.60
N 10.57 2.22 0.28

Heated to 2200 K, 1.5 ps at each temperature: 6 N2 (nitrogen)